## Vibrations of NN[C@H]1CCC[C@H]2[C@H]1NCO[C@H]2NO, C8H18N4O2, calculated (isolated molecules, harmonic)

Vibrational wavenumbers, cm⁻¹: 66, 88, 113, 136, 161, 203, 223, 262, 297, 311, 321, 332, 345, 360, 376, 424, 444, 492, 544, 590, 623, 644, 738, 765, 831, 854, 878, 888, 900, 919, 943, 956, 969, 1007, 1026, 1050, 1062, 1072, 1078, 1106, 1131, 1141, 1160, 1184, 1186, 1214, 1227, 1249, 1270, 1295, 1306, 1312, 1317, 1348, 1352, 1362, 1367, 1374, 1381, 1386, 1395, 1402, 1422, 1426, 1483, 1485, 1494, 1499, 1504, 1511, 1518, 1681, 3004, 3020, 3021, 3024, 3031, 3042, 3045, 3054, 3064, 3079, 3086, 3141, 3441, 3472, 3518, 3533, 3562, 3838
Zero-point energy: 179.8 kcal/mol
Entropy at 298.15 K (vibrations below 60 cm^-1 counted as 60): 467.2 J/(mol K)
Rotational constants (GHz): 1.108, 0.526, 0.397